# Enthalpies of isomers (computed, gas phase, 298.15 K, ±1 kJ/mol)

## C3H6BrClOS

isomer	ΔH relative to the lowest isomer listed (kJ/mol)
C[S@](=O)C[C@@H](Cl)Br	0
C[S@](=O)C[C@H](Cl)Br	1

## C15H22F2N2O3S

isomer	ΔH relative to the lowest isomer listed (kJ/mol)
CNC[C@](C)(Oc1cnco1)[C@H]1[C@@H]2CCCO[C@@H]2S[C@@H]1C(F)F	0
CNC[C@](C)(Oc1cnco1)[C@H]1[C@H]2CCCO[C@H]2S[C@@H]1C(F)F	12
CNC[C@](C)(Oc1cnco1)[C@H]1[C@@H]2CCCO[C@H]2S[C@H]1C(F)F	31
CNC[C@](C)(Oc1cnco1)[C@H]1[C@H]2CCCO[C@H]2S[C@H]1C(F)F	39

## C12H14O3

isomer	ΔH relative to the lowest isomer listed (kJ/mol)
CC(=O)CCO/C=C\Oc1ccccc1	0
CC(=O)CCO/C=C/Oc1ccccc1	5